## Electron affinities of radicals, computed (isolated molecules, 298.15 K, from a machine-learned potential, ±0.5 kcal/mol)

radical: anion | electron affinity (kcal/mol)
[NH]C(=O)C1(N)CCCC1: [NH-]C(=O)C1(N)CCCC1 | 69.2
[NH]C1(C(N)=O)CCCC1: [NH-]C1(C(N)=O)CCCC1 | 35.2
[NH]C(=O)C1(N)OC1Cl: [NH-]C(=O)C1(N)OC1Cl | 78.8